Enthalpies of isomers, computed (gas phase, 298.15 K, from a machine-learned potential, ±0.2 kcal/mol):

**C8H12FNO4**

isomer	enthalpy above the lowest of these (kcal/mol)
COC(=O)[C@H]1NCOC[C@@H]1C(=O)CF	0.0
COC(=O)[C@H]1NCOC[C@H]1C(=O)CF	1.9

**C7H14F2Si**

isomer	enthalpy above the lowest of these (kcal/mol)
C[Si](C)(C)/C=C/CC(F)F	0.0
C[Si](C)(C)/C=C\CC(F)F	1.1

**C7H10O5S**

isomer	enthalpy above the lowest of these (kcal/mol)
CS(=O)(=O)CC(=O)/C=C(\O)[C@H]1CO1	0.0
CS(=O)(=O)CC(=O)/C=C(/O)[C@H]1CO1	5.8

**C13H18O2**

isomer	enthalpy above the lowest of these (kcal/mol)
Cc1ccc(C[C@H](O)[C@@H](O)C2CC2)cc1	0.0
Cc1ccc(C[C@H](O)[C@H](O)C2CC2)cc1	0.3

**C16H19F2N3O3**

isomer	enthalpy above the lowest of these (kcal/mol)
NNc1ncc(C[C@H](Oc2ccc(O)cc2)[C@H]2CC[C@H](F)[C@H]2F)o1	0.0
NNc1ncc(C[C@H](Oc2ccc(O)cc2)[C@H]2CC[C@@H](F)[C@@H]2F)o1	0.0
NNc1ncc(C[C@H](Oc2ccc(O)cc2)[C@H]2CC[C@H](F)[C@@H]2F)o1	0.3
NNc1ncc(C[C@H](Oc2ccc(O)cc2)[C@H]2CC[C@@H](F)[C@H]2F)o1	2.6

**C7H10O4**

isomer	enthalpy above the lowest of these (kcal/mol)
CO[C@H]1COC(=O)[C@@H]1C(C)=O	0.0
CO[C@H]1COC(=O)[C@H]1C(C)=O	1.8